Enthalpies of isomers, computed (isolated molecules, 298.15 K):

C3H3BrN4O2S (±0.9 kJ/mol):

isomer,ΔH relative to the lowest isomer listed (kJ/mol)
O/N=C/[C@@H](Br)Sc1nnno1,0.0
O/N=C\[C@@H](Br)Sc1nnno1,4.9

C6H9ClO (±0.8 kJ/mol):

isomer,ΔH relative to the lowest isomer listed (kJ/mol)
C=C(/C=C/Cl)COC,0.0
C=C(/C=C\Cl)COC,9.5

C8H13NO (±0.8 kJ/mol):

isomer,ΔH relative to the lowest isomer listed (kJ/mol)
CO[C@@H]1CCC[C@@H](C#N)C1,0.0
CO[C@@H]1CCC[C@H](C#N)C1,3.1

C4H8N2O2 (±1.5 kJ/mol):

isomer,ΔH relative to the lowest isomer listed (kJ/mol)
N/C=N/CCC(=O)O,0.0
CC(=O)OCC(=N)N,8.6
N#CCC(O)(O)CN,35.8
NCC(=O)NCC=O,37.3
NC(=O)CNCC=O,44.5
NC[C@@H]1N[C@H]1C(=O)O,88.6
NN1C[C@@H](O)CC1=O,94.1
CNC(=O)N[C@@H]1CO1,104.8
C/N=N/COC(C)=O,152.2
CC(=O)NC/C=N/O,155.2
CC(=O)O[N@@]1C[C@@H]1N,252.1
C=CCNC[N+](=O)[O-],371.3